# Reaction enthalpies from bond strengths, computed (isolated molecules, 298.15 K, bond dissociation enthalpies in kcal/mol, from a machine-learned potential, ±0.6 kcal/mol)

CC(=O)NCC(=O)c1cccc(C(=O)O)c1 + hydrogen chloride, Cl → O=C(O)Cl + CC(=O)NCC(=O)c1ccccc1; broken C-C in CC(=O)NCC(=O)c1cccc(C(=O)O)c1 106.3, Cl-H in hydrogen chloride, Cl 103.0; formed C-Cl in O=C(O)Cl 84.1, C-H in CC(=O)NCC(=O)c1ccccc1 112.9; ΔH 209.3 - 197.0 = 12.3 kcal/mol

Nc1cc(C(=O)Nc2ccccn2)ccn1 + hydrogen, [H][H] → pyridine, c1ccncc1 + NC(=O)c1ccnc(N)c1; broken C-N in Nc1cc(C(=O)Nc2ccccn2)ccn1 110.6, H-H in hydrogen, [H][H] 104.1; formed C-H in pyridine, c1ccncc1 107.3, N-H in NC(=O)c1ccnc(N)c1 111.3; ΔH 214.7 - 218.6 = -3.9 kcal/mol